## Bonds broken and formed (calculated, gas phase, 298.15 K, bond dissociation enthalpies in kJ/mol, ±2 kJ/mol)

C#CC1CCCC(C)N1 + hydrogen ([H][H]) → C#CC1CCCCN1 + methane (C): ΔH -36.7 kJ/mol
  broken: C-C in C#CC1CCCC(C)N1 353.6, H-H in hydrogen ([H][H]) 435.4
  formed: C-H in C#CC1CCCCN1 387.7, C-H in methane (C) 438.0